Computed bonds broken and formed (gas phase, 298.15 K, bond dissociation enthalpies in kJ/mol, from a machine-learned potential, ±2 kJ/mol)

NC(O)Cc1ccncc1 + ClCl → Cl + NC(O)C(Cl)c1ccncc1; broken H-C in NC(O)Cc1ccncc1 383.7, Cl-Cl in ClCl 242.0; formed H-Cl in Cl 431.1, C-Cl in NC(O)C(Cl)c1ccncc1 315.2; ΔH 625.7 - 746.3 = -120.6 kJ/mol

O=C(O)C1CCCC(CO)C1 + O → OCC1CCCC(O)C1 + O=CO; broken C-C in O=C(O)C1CCCC(CO)C1 385.4, O-H in O 496.4; formed C-O in OCC1CCCC(O)C1 402.0, C-H in O=CO 411.6; ΔH 881.8 - 813.6 = 68.2 kJ/mol

NCCOC(=O)O + Cl → NCCl + COC(=O)O; broken C-C in NCCOC(=O)O 351.0, Cl-H in Cl 431.1; formed C-Cl in NCCl 342.8, C-H in COC(=O)O 419.0; ΔH 782.1 - 761.8 = 20.3 kJ/mol